# Computed geometry (gas phase, Å, at the energy minimum)

## CS(=O)(=O)N1CC[C@@H](Br)CC1=O, C6H10BrNO3S

22
CS(=O)(=O)N1CC[C@@H](Br)CC1=O
H 3.1439 0.4479 -1.2452
C 1.0568 0.4811 -1.8214
H -0.4603 1.6222 -0.8189
H -1.0844 0.3988 -1.9190
S -2.0642 -0.6812 0.4182
C -2.2290 0.1524 1.9569
H 2.6422 -0.6208 1.0207
H -1.5143 -0.2695 2.6548
H 2.1598 -1.5976 -0.3634
Br 2.1605 2.1736 0.2078
C 0.5625 -0.7920 0.7326
C 2.1606 0.4842 -0.7875
C -0.3123 0.6067 -1.1872
N -0.4810 -0.3438 -0.0700
O 0.3684 -1.3210 1.8042
C 1.9634 -0.6645 0.1740
O -2.8802 -0.0112 -0.5430
H -2.0653 1.2135 1.7912
H -3.2516 -0.0302 2.2791
H 1.1267 -0.4623 -2.3695
O -2.1868 -2.0808 0.6193
H 1.1846 1.2942 -2.5337

Rotational constants (GHz): 1.237, 0.361, 0.350

## CS(=O)(=O)N1CC[C@@H](C(F)(F)F)CC1=O, C7H10F3NO3S

25
CS(=O)(=O)N1CC[C@@H](C(F)(F)F)CC1=O
C -1.6673 1.1642 2.6149
C 0.9363 -0.6616 0.4147
C 1.6261 -2.1475 -2.3391
H -2.0708 -0.0663 0.1324
O 1.8583 -1.4400 0.5246
H -0.0363 1.8401 -1.1062
H 2.2549 -2.3162 -3.2105
H 0.8395 -0.1555 2.4461
H -0.5072 -1.1167 1.8675
S 1.5853 -0.4026 -2.1417
N 0.5468 -0.1635 -0.8214
H 2.0585 -2.5874 -1.4481
H -0.1060 1.8743 1.4231
O 2.8829 0.0702 -1.8083
C -1.4881 0.8564 0.1328
C -0.5021 0.8574 -1.0148
C 0.1277 -0.2600 1.6309
O 0.8751 0.1623 -3.2440
H -2.1759 1.6886 -0.0083
H 0.6156 -2.4978 -2.5253
F -2.5308 0.1465 2.7319
F -0.9984 1.2504 3.7696
H -1.0015 0.6427 -1.9538
C -0.7325 0.9793 1.4447
F -2.3901 2.2826 2.4882

Rotational constants (GHz): 1.345, 0.273, 0.251

## CS(=O)(=O)N1CC[C@@H](CO)CC1=O, C7H13NO4S

26
CS(=O)(=O)N1CC[C@@H](CO)CC1=O
H -0.4617 -1.0009 3.6600
O -2.0565 0.9439 -2.6988
C 0.3452 0.6579 -3.6240
S -0.7186 1.3564 -2.4128
C 0.9669 0.6711 -0.4893
H -0.6139 -1.7828 0.5598
O 1.8452 1.1933 -1.1435
H 1.3713 0.8702 -3.3486
C -1.4708 0.0415 -0.1993
H -0.3520 0.8318 2.0894
H 0.0718 1.1509 -4.5544
C -1.0174 -0.8440 0.9410
H 1.9929 0.7477 1.3311
H 1.1890 -0.3559 3.5675
C 0.4182 -0.9037 3.0171
H -1.8908 -1.0844 1.5489
H -2.1320 -0.4927 -0.8741
H -2.0205 0.9008 0.1901
C 1.2562 0.0883 0.8742
H 0.1458 -0.4074 -3.6846
H 1.7508 -0.8699 0.6998
H 1.1830 -2.6561 3.4085
C 0.0443 -0.1359 1.7645
O 0.8949 -2.1844 2.6266
N -0.3219 0.5267 -0.9929
O -0.4194 2.7375 -2.2562

Rotational constants (GHz): 1.628, 0.413, 0.371

## CS(=O)(=O)N1CC[C@@H](O)CC1=O, C6H11NO4S

23
CS(=O)(=O)N1CC[C@@H](O)CC1=O
H 2.5028 0.4387 1.6310
H -1.0896 1.4638 1.9408
O -2.1912 -2.3226 -0.1312
H 1.3950 -1.6373 0.7536
H -1.0677 2.5394 0.5520
H 1.7131 -0.4103 -0.4722
H -0.1156 -1.2980 -2.7524
H -1.4571 -2.4704 -2.8758
S -0.9129 -2.0377 -0.6793
O 0.1454 -2.9917 -0.5863
C 1.4232 0.3800 1.4995
H 1.1113 2.4736 1.8822
C -1.0966 0.4904 0.0776
N -0.3055 -0.6544 0.0696
O -2.1369 0.5601 -0.5392
C -1.0916 -1.5809 -2.3680
C 0.8707 1.7344 1.1139
O 1.4869 2.0906 -0.1186
H 0.9795 0.0700 2.4462
H -1.8082 -0.7694 -2.4292
H 1.1484 2.9444 -0.3953
C 1.1307 -0.6410 0.4194
C -0.6338 1.6283 0.9614

Rotational constants (GHz): 1.559, 0.630, 0.548

## CS(=O)(=O)N1CC[C@@H](S)CC1=O, C6H11NO3S2

23
CS(=O)(=O)N1CC[C@@H](S)CC1=O
S -1.1985 -0.9330 1.8453
H -1.0149 -3.0152 0.7931
H 0.9148 1.1321 1.6131
S 1.9639 2.3679 -2.4890
O -0.2049 -1.2915 2.8066
C 1.0166 1.6416 -1.1245
O -2.2668 -0.0704 2.2118
H -0.9458 1.6273 -2.0683
C 1.8205 0.6741 -0.2788
H 2.7546 1.1280 0.0483
H 0.0326 0.2105 -2.3830
H 2.0698 -0.2074 -0.8754
H -2.5245 -2.1408 0.3398
C 1.0241 0.2743 0.9465
H 1.5299 -0.5094 1.5009
O -2.1538 -0.1673 -0.7546
N -0.3147 -0.2298 0.5808
H -2.3647 -2.9011 1.9572
C -1.8441 -2.4066 1.1401
H 0.7422 2.5060 -0.5144
H 2.2043 1.2115 -3.1204
C -0.2374 0.9391 -1.6135
C -1.0029 0.1600 -0.5616

Rotational constants (GHz): 1.744, 0.401, 0.357

## CS[C@@H]1CCN(C(C)(C)C)C(=O)C1, C10H19NOS

32
CS[C@@H]1CCN(C(C)(C)C)C(=O)C1
H 2.8000 1.3739 1.0060
H -2.9453 -3.4893 1.3399
C 2.5139 1.8557 0.0728
C 2.5922 -0.3101 -1.1321
H -2.4675 0.0217 -0.5716
H 1.0032 1.1044 -2.9056
H 2.0977 -0.9754 -1.8333
C -1.7099 -0.7262 -0.3230
H 0.6769 1.5732 1.5427
H -1.9816 -1.6461 -0.8343
H -1.7063 1.2308 1.4609
H 0.8483 2.5776 -1.9377
H 1.0013 -0.1474 1.6747
C -0.4077 -0.2731 -0.9663
H 3.5539 -0.0102 -1.5491
C 1.4812 1.7155 -2.1499
C -3.7123 -2.7399 1.1542
N 0.4390 0.5221 -0.2406
C 0.3350 0.5952 1.2202
H -1.0097 -1.7298 1.4487
C -1.0711 0.3895 1.7476
H 2.4337 2.0799 -2.5357
C -1.6551 -0.8871 1.1821
H 2.7819 -0.8478 -0.2013
H -1.0292 0.3581 2.8368
H 3.4285 2.1486 -0.4400
H 1.9545 2.7640 0.2967
C 1.7387 0.9295 -0.8636
S -3.2753 -1.1759 1.9325
H -3.8692 -2.6239 0.0850
O -0.1976 -0.5901 -2.1282
H -4.6424 -3.0673 1.6118

Rotational constants (GHz): 1.575, 0.367, 0.327